Calculated enthalpies of isomers (gas phase, 298.15 K, ±0.02 eV):

C7H16NO2P

isomer: ΔH relative to the lowest isomer listed (eV)
C[C@H](CN)OC(=O)CP(C)C: 0.095
CP(C)CC(=O)NCCCO: 0.000

C6H6N2O3

O=[N+]([O-])c1cccc(NO)c1: 4.941
O=[N+]([O-])COc1cccnc1: 4.122
Cc1noc(/C=C/C(=O)O)n1: 1.510
COc1nccnc1C(=O)O: 0.859
CC(=O)n1cc(C(=O)O)cn1: 0.371
CC(=O)n1cnc(C(=O)O)c1: 0.000